Calculated enthalpies of isomers of C12H20F3N4O4P (isolated molecules, 298.15 K, ±0.3 kcal/mol)

isomer: ΔH relative to the lowest isomer listed (kcal/mol)
CO[C@H]1[C@@H](OC)N[C@](OCn2cccn2)(OC(F)(F)F)N1P(C)C: 4.1
CO[C@H]1[C@@H](OC)N[C@@](OCn2cccn2)(OC(F)(F)F)N1P(C)C: 3.3
CO[C@H]1N[C@](OCn2cccn2)(OC(F)(F)F)N(P(C)C)[C@@H]1OC: 0.0
CO[C@H]1N[C@@](OCn2cccn2)(OC(F)(F)F)N(P(C)C)[C@@H]1OC: 0.0